# Bonds broken and formed, calculated (isolated molecules, 298.15 K, bond dissociation enthalpies in kcal/mol, ±0.6 kcal/mol)

COC(=O)C1CC(O)(F)NCC1F + ammonia, N → methylamine, CN + O=C(O)C1CC(O)(F)NCC1F
Broken: C-O in COC(=O)C1CC(O)(F)NCC1F 88.8, N-H in ammonia, N 107.2
Formed: C-N in methylamine, CN 84.2, O-H in O=C(O)C1CC(O)(F)NCC1F 108.6
ΔH = 196.0 - 192.8 = 3.2 kcal/mol

COC(=O)C1CC(S(N)(=O)=O)NC1Br + water, O → methanol, CO + NS(=O)(=O)C1CC(C(=O)O)C(Br)N1
Broken: C-O in COC(=O)C1CC(S(N)(=O)=O)NC1Br 90.0, O-H in water, O 118.6
Formed: C-O in methanol, CO 91.8, O-H in NS(=O)(=O)C1CC(C(=O)O)C(Br)N1 111.1
ΔH = 208.6 - 202.9 = 5.7 kcal/mol